Bond dissociation enthalpy by substituent (computed, isolated molecules, 298.15 K, ±3 kJ/mol)

substituent,molecule,product,bond dissociation enthalpy (kJ/mol)
aminomethyl,NCC(NC(=O)c1ccccc1)c1ccccc1,NCC(NC(=O)c1c[c]ccc1)c1ccccc1 + [H],467.7
methyl,CC(NC(=O)c1ccccc1)c1ccccc1,CC(NC(=O)c1c[c]ccc1)c1ccccc1 + [H],471.4
vinyl,C=CC(NC(=O)c1ccccc1)c1ccccc1,C=CC(NC(=O)c1c[c]ccc1)c1ccccc1 + [H],471.8
methylthio,CSC(NC(=O)c1ccccc1)c1ccccc1,CSC(NC(=O)c1c[c]ccc1)c1ccccc1 + [H],471.8
formyl,O=CC(NC(=O)c1ccccc1)c1ccccc1,O=CC(NC(=O)c1c[c]ccc1)c1ccccc1 + [H],471.9
methoxy,COC(NC(=O)c1ccccc1)c1ccccc1,COC(NC(=O)c1c[c]ccc1)c1ccccc1 + [H],472.0
ethynyl,C#CC(NC(=O)c1ccccc1)c1ccccc1,C#CC(NC(=O)c1c[c]ccc1)c1ccccc1 + [H],472.0
mercapto,O=C(NC(S)c1ccccc1)c1ccccc1,O=C(NC(S)c1ccccc1)c1c[c]ccc1 + [H],472.0
chloro,O=C(NC(Cl)c1ccccc1)c1ccccc1,O=C(NC(Cl)c1ccccc1)c1c[c]ccc1 + [H],472.4
hydroxy,O=C(NC(O)c1ccccc1)c1ccccc1,O=C(NC(O)c1ccccc1)c1c[c]ccc1 + [H],472.5
bromo,O=C(NC(Br)c1ccccc1)c1ccccc1,O=C(NC(Br)c1ccccc1)c1c[c]ccc1 + [H],472.5
fluoro,O=C(NC(F)c1ccccc1)c1ccccc1,O=C(NC(F)c1ccccc1)c1c[c]ccc1 + [H],472.5